# Calculated enthalpies of isomers (isolated molecules, 298.15 K, ±0.2 kcal/mol)

## C8H14OSi

isomer	relative enthalpy (kcal/mol)
C[Si](C)(C)C1=C[C@H]1[C@H]1CO1	0.4
C[Si](C)(C)C1=C[C@H]1[C@@H]1CO1	0.0

## C9H8ClF

isomer	relative enthalpy (kcal/mol)
Fc1ccc([C@H]2C[C@H]2Cl)cc1	0.6
Fc1ccc([C@H]2C[C@@H]2Cl)cc1	0.0